# Enthalpies of isomers of C10H9NO2 (computed, gas phase, 298.15 K, ±0.01 eV)

{"isomer": "c1coc([C@H]2N[C@H]2c2ccco2)c1", "delta_h_relative_to_the_lowest_isomer_listed_ev": 0.055}
{"isomer": "c1coc([C@@H]2N[C@H]2c2ccco2)c1", "delta_h_relative_to_the_lowest_isomer_listed_ev": 0.000}